Bond lengths and angles (computed, isolated molecules, atoms numbered as in the SMILES, hydrogens last)

**CS[C@@H]1C[C@@H](NC(=O)c2nnon2)CCCN1**

bond: length (Å)
- C1-S2: 1.798
- S2-C3: 1.819
- C3-C4: 1.534
- C4-C5: 1.526
- C5-N6: 1.457
- N6-C7: 1.347
- C7=O8: 1.215
- C7-C9: 1.497
- C9:N10: 1.381
- N10:N11: 1.249
- N11:O12: 1.410
- O12:N13: 1.345
- C5-C14: 1.533
- C14-C15: 1.526
- C15-C16: 1.525
- C16-N17: 1.457
- N17-C3: 1.444
- N13:C9: 1.298

angle: value (degrees)
- C1-S2-C3: 98.9
- S2-C3-C4: 105.5
- S2-C3-N17: 111.1
- C4-C3-N17: 117.7
- C3-C4-C5: 114.6
- C4-C5-N6: 107.2
- C4-C5-C14: 115.1
- N6-C5-C14: 111.5
- C5-N6-C7: 121.0
- N6-C7-O8: 125.2
- N6-C7-C9: 113.8
- O8-C7-C9: 120.9
- C7-C9-N10: 123.7
- C7-C9-N13: 124.8

**COC(=N)Cc1cccs1**

bond: length (Å)
- C1-O2: 1.427
- O2-C3: 1.345
- C3=N4: 1.266
- C3-C5: 1.513
- C5-C6: 1.492
- C6:C7: 1.368
- C7:C8: 1.422
- C8:C9: 1.365
- C9:S10: 1.711
- S10:C6: 1.720

angle: value (degrees)
- C1-O2-C3: 115.2
- O2-C3-N4: 121.7
- O2-C3-C5: 109.4
- N4-C3-C5: 128.9
- C3-C5-C6: 114.1
- C5-C6-C7: 128.0
- C5-C6-S10: 121.3
- C7-C6-S10: 110.7
- C6-C7-C8: 113.1
- C7-C8-C9: 112.3
- C8-C9-S10: 111.5
- C9-S10-C6: 92.4

**O=C=C(CCl)CCc1ccccc1**

bond: length (Å)
- O1=C2: 1.163
- C2=C3: 1.317
- C3-C4: 1.490
- C4-Cl5: 1.810
- C3-C6: 1.512
- C6-C7: 1.536
- C7-C8: 1.503
- C8:C9: 1.393
- C9:C10: 1.392
- C10:C11: 1.390
- C11:C12: 1.392
- C12:C13: 1.389
- C13:C8: 1.396

angle: value (degrees)
- O1-C2-C3: 179.0
- C2-C3-C4: 118.2
- C2-C3-C6: 120.1
- C4-C3-C6: 121.6
- C3-C4-Cl5: 111.5
- C3-C6-C7: 114.1
- C6-C7-C8: 112.5
- C7-C8-C9: 121.0
- C7-C8-C13: 120.3
- C9-C8-C13: 118.6
- C8-C9-C10: 120.8
- C9-C10-C11: 120.1
- C10-C11-C12: 119.6
- C11-C12-C13: 120.1

**OB(O)[C@@H]1NC[C@@]2(F)CCCCC[C@H]12**

bond: length (Å)
- O1-B2: 1.363
- B2-O3: 1.356
- B2-C4: 1.595
- C4-N5: 1.493
- N5-C6: 1.479
- C6-C7: 1.528
- C7-F8: 1.411
- C7-C9: 1.515
- C9-C10: 1.531
- C10-C11: 1.534
- C11-C12: 1.531
- C12-C13: 1.528
- C13-C14: 1.519
- C14-C4: 1.538
- C14-C7: 1.524

angle: value (degrees)
- O1-B2-O3: 120.3
- O1-B2-C4: 121.4
- O3-B2-C4: 118.1
- B2-C4-N5: 107.5
- B2-C4-C14: 118.1
- N5-C4-C14: 104.1
- C4-N5-C6: 106.7
- N5-C6-C7: 107.4
- C6-C7-F8: 106.8
- C6-C7-C9: 113.6
- C6-C7-C14: 103.0
- F8-C7-C9: 108.7
- F8-C7-C14: 107.7
- C9-C7-C14: 116.4